Bonds broken and formed (calculated, gas phase, 298.15 K, bond dissociation enthalpies in kJ/mol, ±2 kJ/mol):

O=CCC=CC(=O)CC1CC1 + chloromethane (CCl) → CC=CCC=O + O=C(Cl)CC1CC1: ΔH -28.0 kJ/mol
  broken: C-C in O=CCC=CC(=O)CC1CC1 402.5, C-Cl in chloromethane (CCl) 349.7
  formed: C-C in CC=CCC=O 425.7, C-Cl in O=C(Cl)CC1CC1 354.5

O=CCC=CC(=O)CS + ammonia (N) → NCC=CC(=O)CS + formaldehyde (C=O): ΔH 66.5 kJ/mol
  broken: C-C in O=CCC=CC(=O)CS 272.8, N-H in ammonia (N) 448.6
  formed: C-N in NCC=CC(=O)CS 286.4, C-H in formaldehyde (C=O) 368.5

O=CCC=CC(=O)C[N+](=O)[O-] + ammonia (N) → NCC(=O)C=CCC=O + O=[NH+][O-]: ΔH 30.7 kJ/mol
  broken: C-N in O=CCC=CC(=O)C[N+](=O)[O-] 214.7, N-H in ammonia (N) 448.6
  formed: C-N in NCC(=O)C=CCC=O 338.1, N-H in O=[NH+][O-] 294.5

O=CCC=CC(=O)Cc1ccccc1 + water (O) → benzyl alcohol (OCc1ccccc1) + O=CC=CCC=O: ΔH 77.2 kJ/mol
  broken: C-C in O=CCC=CC(=O)Cc1ccccc1 300.5, O-H in water (O) 496.4
  formed: C-O in benzyl alcohol (OCc1ccccc1) 340.2, C-H in O=CC=CCC=O 379.5

C#CCC(=O)C=C(O)C=C + methane (C) → methanol (CO) + C#CCC(=O)C=CC=C: ΔH 97.7 kJ/mol
  broken: O-C in C#CCC(=O)C=C(O)C=C 468.9, C-H in methane (C) 438.0
  formed: O-C in methanol (CO) 384.1, C-H in C#CCC(=O)C=CC=C 425.1